# Conformers of CO[C@@]1(C=O)S[C@H](CCO)C[C@@]1(CCO)[Si](C)(C)CB(O)O (calculated, isolated molecules, atoms numbered as in the SMILES, hydrogens last, ±0.4 kJ/mol)

conformer: shape, relative energy (kJ/mol)
1: C1-O2-C3-C4 -70°; O2-C3-C4-O5 -174°; S6-C7-C8-C9 64°; C7-C8-C9-O10 60°; C8-C9-O10-H32 68°; hydrogen bond O15-H···O21 2.04 Å, 0.0
2: C1-O2-C3-C4 -59°; O2-C3-C4-O5 152°; S6-C7-C8-C9 -179°; C7-C8-C9-O10 -56°; C8-C9-O10-H32 -175°, 4.3
3: C1-O2-C3-C4 -63°; O2-C3-C4-O5 89°; S6-C7-C8-C9 166°; C7-C8-C9-O10 65°; C8-C9-O10-H32 177°, 7.3
4: C1-O2-C3-C4 -68°; O2-C3-C4-O5 2°; S6-C7-C8-C9 63°; C7-C8-C9-O10 176°; C8-C9-O10-H32 176°, 8.4
5: C1-O2-C3-C4 -67°; O2-C3-C4-O5 -5°; S6-C7-C8-C9 166°; C7-C8-C9-O10 65°; C8-C9-O10-H32 176°, 10.8